# Computed heats of reaction (gas phase, 298.15 K, machine-learned potential, ±3 kJ/mol)

reaction,reaction enthalpy (kJ/mol)
Cc1ccc(O)[nH]1 + ClCl → Oc1ccc(CCl)[nH]1 + Cl,-118
Cc1ccc(O)[nH]1 + ClCl → Cc1cc(Cl)c(O)[nH]1 + Cl,-119
Cc1ccc(S)[nH]1 + O[N+](=O)[O-] → Cc1cc([N+](=O)[O-])c(S)[nH]1 + O,-129
Cc1ccc(S)[nH]1 + O[N+](=O)[O-] → Cc1[nH]c(S)cc1[N+](=O)[O-] + O,-131
Fc1ccc(S)[nH]1 + O[N+](=O)[O-] → O=[N+]([O-])c1cc(F)[nH]c1S + O,-120
Fc1ccc(S)[nH]1 + O[N+](=O)[O-] → O=[N+]([O-])c1cc(S)[nH]c1F + O,-109